**Computed acidities (gas phase, 298.15 K, ±0.5 kcal/mol)**

CS(=O)(=O)CNC(=O)c1cccc(C(F)(F)F)c1:

ion formed: atom; deprotonation enthalpy (kcal/mol)
CS(=O)(=O)C[N-]C(=O)c1cccc(C(F)(F)F)c1: N; 330.3
CS(=O)(=O)[CH-]NC(=O)c1cccc(C(F)(F)F)c1: C; 354.0
[CH2-]S(=O)(=O)CNC(=O)c1cccc(C(F)(F)F)c1: C; 354.8

C=CCC(Cl)=NO:

C=CCC(Cl)=N[O-]: O; 352.4

COc1cccc2cc(C)[nH]c12:

COc1cccc2cc(C)[n-]c12: N; 350.2

c1cc2n[nH]cc2cn1:

c1cc2n[n-]cc2cn1: N; 336.2

CC(C)CC(=O)NCF:

CC(C)CC(=O)[N-]CF: N; 350.7
CC(C)[CH-]C(=O)NCF: C; 367.3